**Calculated bonds broken and formed (gas phase, 298.15 K, bond dissociation enthalpies in kJ/mol, from a machine-learned potential, ±2 kJ/mol)**

Cc1ccc(C2C(=O)NC2P(C)C)cc1 + Br (hydrogen bromide) -> CBr (bromomethane) + CP(C)C1NC(=O)C1c1ccccc1; broken C-C in Cc1ccc(C2C(=O)NC2P(C)C)cc1 432.4, Br-H in Br (hydrogen bromide) 364.7; formed C-Br in CBr (bromomethane) 293.5, C-H in CP(C)C1NC(=O)C1c1ccccc1 472.2; ΔH 797.1 - 765.7 = 31.4 kJ/mol

C=C(CCO)C1CO1 + CCl (chloromethane) -> C (methane) + C=C(C(Cl)CO)C1CO1; broken H-C in C=C(CCO)C1CO1 367.4, C-Cl in CCl (chloromethane) 349.7; formed H-C in C (methane) 438.0, C-Cl in C=C(C(Cl)CO)C1CO1 302.8; ΔH 717.1 - 740.8 = -23.7 kJ/mol

CC(=O)C1CCN(C=O)C(=O)C1 + Cl (hydrogen chloride) -> CC(=O)Cl (acetyl chloride) + O=CN1CCCCC1=O; broken C-C in CC(=O)C1CCN(C=O)C(=O)C1 337.0, Cl-H in Cl (hydrogen chloride) 431.1; formed C-Cl in CC(=O)Cl (acetyl chloride) 352.4, C-H in O=CN1CCCCC1=O 410.4; ΔH 768.1 - 762.8 = 5.3 kJ/mol

Cc1cnccc1Cl + ClCl (chlorine) -> CCl (chloromethane) + Clc1ccncc1Cl; broken C-C in Cc1cnccc1Cl 446.7, Cl-Cl in ClCl (chlorine) 242.0; formed C-Cl in CCl (chloromethane) 349.7, C-Cl in Clc1ccncc1Cl 403.3; ΔH 688.7 - 753.0 = -64.3 kJ/mol